Enthalpies of isomers (calculated, gas phase, 298.15 K, machine-learned potential, ±1 kJ/mol):

**C12H10N4O**

isomer,relative enthalpy (kJ/mol)
CC(=O)c1nccnc1/C=C\c1ccnnc1,18
CC(=O)c1nccnc1/C=C/c1ccnnc1,0

**C13H18F3N6OP**

isomer,relative enthalpy (kJ/mol)
C[P@](C/C=C\[C@H]1CCN[C@H](N)C1)n1nnnc1C#COC(F)(F)F,6
C[P@](C/C=C\[C@H]1CCN[C@@H](N)C1)n1nnnc1C#COC(F)(F)F,3
C[P@](C/C=C/[C@H]1CCN[C@H](N)C1)n1nnnc1C#COC(F)(F)F,0
C[P@](C/C=C/[C@@H]1CCN[C@@H](N)C1)n1nnnc1C#COC(F)(F)F,0

**C6H5NO3**

isomer,relative enthalpy (kJ/mol)
N#C[C@H]1C(=O)OC[C@H]1C=O,7
N#C[C@H]1C(=O)OC[C@@H]1C=O,0

**C8H11NO**

isomer,relative enthalpy (kJ/mol)
C=C(C)/C=C\OCCC#N,12
C=C(C)/C=C/OCCC#N,0

**C6H11BO5**

isomer,relative enthalpy (kJ/mol)
O=C(/C=C(/O)B(O)O)CCCO,8
O=C(/C=C(\O)B(O)O)CCCO,0

**C14H23N5O4S**

isomer,relative enthalpy (kJ/mol)
CO[C@]1(CO[C@H]2C[C@H]3S[C@@H](C#N)[C@H](NN)[C@H]32)CN(CN)[C@@H]1C(=O)O,30
CO[C@]1(CO[C@H]2C[C@H]3S[C@H](C#N)[C@H](NN)[C@H]32)CN(CN)[C@H]1C(=O)O,11
CO[C@]1(CO[C@H]2C[C@H]3S[C@@H](C#N)[C@@H](NN)[C@H]32)CN(CN)[C@H]1C(=O)O,0